## Geometry and vibrations, calculated (gas phase, Å, at the energy minimum)

### OB(O)n1cnnc1, C2H4BN3O2

12
OB(O)n1cnnc1
H 2.032 -0.533 0.871
H -2.011 -1.070 -0.068
C -1.023 -1.249 0.315
C 1.054 -0.973 0.798
N -0.640 -2.310 0.959
N 0.003 -0.345 0.171
O 1.155 1.641 -0.467
O -1.197 1.333 -1.026
H -1.205 2.191 -1.446
B -0.014 0.951 -0.478
H 1.142 2.494 -0.900
N 0.706 -2.131 1.272

Vibrational wavenumbers, cm⁻¹: 86, 137, 167, 366, 383, 463, 502, 623, 628, 679, 687, 852, 881, 949, 956, 974, 998, 1075, 1152, 1236, 1292, 1308, 1464, 1479, 1518, 1555, 3278, 3283, 3900, 3907
Zero-point energy: 2.280 eV
Entropy at 298.15 K (vibrations below 60 cm^-1 counted as 60): 341.9 J/(mol K)
Rotational constants (GHz): 5.022, 1.595, 1.210

### OB(O)n1nc2c(n1)CCC2, C5H8BN3O2

19
OB(O)n1nc2c(n1)CCC2
H -0.894 -1.077 -2.752
H -0.357 1.825 -2.051
O 0.836 -0.733 3.756
O -0.879 0.905 3.594
H -1.367 1.375 2.910
H 0.703 -0.610 4.697
C 0.596 -0.497 -0.390
C 1.023 -0.878 -1.768
N -0.737 0.784 0.832
C -0.415 0.470 -0.404
H 1.144 -1.949 -1.913
C -0.797 0.861 -1.792
H -1.870 0.929 -1.954
N 0.088 -0.005 1.571
H 0.176 0.033 -3.595
C -0.148 -0.295 -2.611
N 0.913 -0.795 0.853
H 1.970 -0.398 -2.019
B 0.014 0.055 3.035

Vibrational wavenumbers, cm⁻¹: 80, 83, 145, 157, 258, 284, 324, 373, 511, 538, 547, 628, 636, 650, 673, 686, 730, 772, 853, 896, 908, 959, 1004, 1017, 1060, 1067, 1154, 1170, 1178, 1226, 1234, 1239, 1306, 1315, 1344, 1397, 1472, 1490, 1493, 1508, 1514, 1560, 1607, 3054, 3056, 3066, 3114, 3119, 3130, 3800, 3879
Zero-point energy: 4.046 eV
Entropy at 298.15 K (vibrations below 60 cm^-1 counted as 60): 397.1 J/(mol K)
Rotational constants (GHz): 3.230, 0.673, 0.565

### OB(O)n1nccc1Cl, C3H4BClN2O2

13
OB(O)n1nccc1Cl
N -0.203 0.109 -0.078
H 2.565 -1.270 0.970
H -1.176 1.294 -1.903
N 0.616 0.354 -1.144
B -1.604 0.592 -0.188
C 1.788 -0.168 -0.831
C 1.774 -0.769 0.445
O -2.520 0.397 0.781
Cl -0.206 -1.043 2.364
C 0.492 -0.566 0.878
H 2.606 -0.097 -1.527
H -2.193 -0.075 1.547
O -1.938 1.243 -1.315

Vibrational wavenumbers, cm⁻¹: 74, 131, 184, 253, 281, 370, 454, 527, 542, 624, 636, 648, 676, 697, 803, 907, 932, 1008, 1040, 1063, 1094, 1168, 1224, 1319, 1375, 1421, 1468, 1533, 1573, 3255, 3285, 3788, 3864
Zero-point energy: 2.369 eV
Entropy at 298.15 K (vibrations below 60 cm^-1 counted as 60): 370.6 J/(mol K)
Rotational constants (GHz): 1.825, 1.450, 0.808